**Computed enthalpies of homolysis (gas phase, 298.15 K, some bonds left out, ±0.5 kcal/mol)**

COC1CCNC1C#N

| bond | radicals formed | enthalpy of homolysis (kcal/mol) |
| --- | --- | --- |
| C-C | COC1[CH]NCC1 + [C]#N | 109.3 |
| C-H | COC1[CH]CNC1C#N + hydrogen atom, [H] | 99.6 |
| C-H | [CH2]OC1CCNC1C#N + hydrogen atom, [H] | 96.1 |
| C-H | CO[C]1CCNC1C#N + hydrogen atom, [H] | 95.6 |
| N-H | COC1CC[N]C1C#N + hydrogen atom, [H] | 94.9 |
| C-H | COC1C[CH]NC1C#N + hydrogen atom, [H] | 93.1 |
| C-O | methoxy radical, C[O] + N#CC1[CH]CCN1 | 85.1 |
| C-O | methyl radical, [CH3] + N#CC1NCCC1[O] | 83.8 |
| C-H | COC1CCN[C]1C#N + hydrogen atom, [H] | 79.4 |

COC1CCNC1CO

| bond | radicals formed | enthalpy of homolysis (kcal/mol) |
| --- | --- | --- |
| O-H | COC1CCNC1C[O] + hydrogen atom, [H] | 107.3 |
| C-H | COC1[CH]CNC1CO + hydrogen atom, [H] | 98.6 |
| C-O | [CH2]C1NCCC1OC + hydroxyl radical, [OH] | 97.2 |
| C-H | CO[C]1CCNC1CO + hydrogen atom, [H] | 95.5 |
| C-H | [CH2]OC1CCNC1CO + hydrogen atom, [H] | 95.4 |
| N-H | COC1CC[N]C1CO + hydrogen atom, [H] | 94.3 |
| C-H | COC1CCNC1[CH]O + hydrogen atom, [H] | 93.5 |
| C-H | COC1C[CH]NC1CO + hydrogen atom, [H] | 92.9 |
| C-H | COC1CCN[C]1CO + hydrogen atom, [H] | 89.3 |
| C-O | methoxy radical, C[O] + OCC1[CH]CCN1 | 85.4 |
| C-O | methyl radical, [CH3] + [O]C1CCNC1CO | 82.9 |
| C-C | COC1[CH]NCC1 + [CH2]O | 80.3 |

COC1CCNCS1

| bond | radicals formed | enthalpy of homolysis (kcal/mol) |
| --- | --- | --- |
| C-H | COC1[CH]CNCS1 + hydrogen atom, [H] | 99.3 |
| C-H | [CH2]OC1CCNCS1 + hydrogen atom, [H] | 96.9 |
| N-H | COC1CC[N]CS1 + hydrogen atom, [H] | 93.7 |
| C-H | CO[C]1CCNCS1 + hydrogen atom, [H] | 91.1 |
| C-H | COC1CCN[CH]S1 + hydrogen atom, [H] | 90.8 |
| C-O | methoxy radical, C[O] + [CH]1CCNCS1 | 80.4 |
| C-O | methyl radical, [CH3] + [O]C1CCNCS1 | 79.1 |

COC1CCNN1

| bond | radicals formed | enthalpy of homolysis (kcal/mol) |
| --- | --- | --- |
| C-H | COC1[CH]CNN1 + hydrogen atom, [H] | 99.7 |
| C-H | [CH2]OC1CCNN1 + hydrogen atom, [H] | 96.8 |
| C-H | CO[C]1CCNN1 + hydrogen atom, [H] | 96.8 |
| C-H | COC1C[CH]NN1 + hydrogen atom, [H] | 93.7 |
| C-O | methoxy radical, C[O] + [CH]1CCNN1 | 86.3 |
| C-O | methyl radical, [CH3] + [O]C1CCNN1 | 82.3 |
| N-H | COC1CCN[N]1 + hydrogen atom, [H] | 79.4 |
| N-H | COC1CC[N]N1 + hydrogen atom, [H] | 79.1 |

COC1CCNS1

| bond | radicals formed | enthalpy of homolysis (kcal/mol) |
| --- | --- | --- |
| C-H | COC1[CH]CNS1 + hydrogen atom, [H] | 99.0 |
| C-H | [CH2]OC1CCNS1 + hydrogen atom, [H] | 97.4 |
| C-H | COC1C[CH]NS1 + hydrogen atom, [H] | 94.7 |
| C-H | CO[C]1CCNS1 + hydrogen atom, [H] | 94.1 |
| C-O | methoxy radical, C[O] + [CH]1CCNS1 | 80.7 |
| N-H | COC1CC[N]S1 + hydrogen atom, [H] | 80.0 |

COC1CCOC(O)C1

| bond | radicals formed | enthalpy of homolysis (kcal/mol) |
| --- | --- | --- |
| O-H | COC1CCOC([O])C1 + hydrogen atom, [H] | 106.1 |
| C-H | COC1[CH]C(O)OCC1 + hydrogen atom, [H] | 101.7 |
| C-O | COC1C[CH]OCC1 + hydroxyl radical, [OH] | 100.7 |
| C-H | COC1[CH]COC(O)C1 + hydrogen atom, [H] | 100.5 |
| C-H | CO[C]1CCOC(O)C1 + hydrogen atom, [H] | 96.2 |
| C-H | COC1C[CH]OC(O)C1 + hydrogen atom, [H] | 96.1 |
| C-H | [CH2]OC1CCOC(O)C1 + hydrogen atom, [H] | 95.5 |
| C-H | COC1CCO[C](O)C1 + hydrogen atom, [H] | 94.4 |
| C-O | methoxy radical, C[O] + OC1C[CH]CCO1 | 87.2 |
| C-O | methyl radical, [CH3] + [O]C1CCOC(O)C1 | 84.0 |